# Geometry, computed (gas phase, Å, at the energy minimum)

## C[C@@](COC(F)(F)F)(c1nnco1)S(N)(=O)=O, C6H8F3N3O4S

25
C6H8F3N3O4S
C 0.388 0.059 1.861
C 0.169 0.341 0.378
C 1.213 -0.351 -0.491
O 1.079 -1.756 -0.234
C 1.744 -2.550 -1.088
F 3.055 -2.296 -1.098
F 1.558 -3.801 -0.714
F 1.316 -2.416 -2.346
C -1.219 -0.012 -0.044
N -2.310 0.268 0.587
N -3.357 -0.183 -0.226
C -2.790 -0.688 -1.263
O -1.439 -0.619 -1.230
S 0.359 2.127 0.041
N -0.674 2.897 1.021
O -0.091 2.311 -1.298
O 1.675 2.487 0.456
H 1.348 0.467 2.172
H -0.411 0.494 2.455
H 0.387 -1.015 2.025
H 2.207 -0.015 -0.202
H 1.039 -0.145 -1.545
H -3.252 -1.149 -2.116
H -1.637 2.599 0.921
H -0.357 2.945 1.978

Rotational constants (GHz): 0.624, 0.330, 0.259

## COc1ccc(-c2ccc([Si](C)(C)C)[nH]2)cc1, C14H19NOSi

36
C14H19NOSi
C 0.290 6.093 2.582
O 0.521 5.495 1.321
C 0.443 4.139 1.261
C 0.132 3.317 2.341
C 0.070 1.938 2.161
C 0.325 1.352 0.923
C 0.264 -0.098 0.761
C 0.489 -1.120 1.664
C 0.301 -2.342 0.974
C -0.041 -2.062 -0.339
Si -0.424 -3.219 -1.738
C -2.182 -2.962 -2.319
C -0.195 -4.957 -1.106
C 0.735 -2.880 -3.165
N -0.045 -0.684 -0.437
C 0.645 2.197 -0.148
C 0.698 3.570 0.013
H 1.017 5.750 3.320
H -0.718 5.879 2.941
H 0.401 7.161 2.431
H -0.077 3.731 3.315
H -0.199 1.309 2.998
H 0.790 -0.992 2.689
H 0.411 -3.332 1.386
H -2.347 -1.933 -2.646
H -2.414 -3.616 -3.161
H -2.893 -3.172 -1.520
H 0.827 -5.117 -0.760
H -0.870 -5.166 -0.275
H -0.400 -5.683 -1.894
H 0.638 -1.852 -3.519
H 1.773 -3.030 -2.867
H 0.524 -3.539 -4.008
H -0.324 -0.168 -1.252
H 0.885 1.775 -1.115
H 0.951 4.220 -0.812

Rotational constants (GHz): 1.287, 0.153, 0.144

## C#CCN(CC)[C@@H]1[C@@](F)(CC)C[C@@H](S)N[C@@]1(NC)P(C)C, C15H29FN3PS

50
C15H29FN3PS
C 1.413 -0.175 4.076
C 1.052 0.473 3.125
C 0.586 1.296 1.993
N -0.493 0.737 1.194
C -1.651 0.430 2.029
C -2.954 0.179 1.294
C -0.202 -0.060 0.012
C 0.546 -1.404 0.231
F 1.861 -1.118 0.684
C -0.099 -2.255 1.315
C 0.551 -3.619 1.514
C 0.702 -2.176 -1.072
C 1.261 -1.312 -2.181
S 1.409 -2.191 -3.753
N 0.404 -0.152 -2.335
C 0.424 0.756 -1.167
N 1.749 1.268 -0.803
C 2.568 1.792 -1.891
P -0.556 2.231 -1.827
C -2.217 1.515 -2.117
C -0.846 3.313 -0.377
H 1.751 -0.755 4.899
H 1.421 1.539 1.345
H 0.226 2.242 2.410
H -1.464 -0.400 2.720
H -1.789 1.311 2.664
H -2.918 -0.701 0.652
H -3.243 1.037 0.690
H -3.738 0.007 2.030
H -1.169 -0.369 -0.385
H -0.035 -1.698 2.244
H -1.157 -2.374 1.070
H 0.131 -4.102 2.394
H 0.391 -4.284 0.667
H 1.624 -3.514 1.670
H 1.356 -3.029 -0.903
H -0.279 -2.548 -1.376
H 2.302 -1.049 -1.943
H 0.093 -2.385 -3.911
H 0.674 0.362 -3.167
H 2.262 0.544 -0.321
H 2.117 2.688 -2.310
H 3.540 2.059 -1.481
H 2.730 1.083 -2.713
H -2.882 2.332 -2.399
H -2.161 0.818 -2.950
H -2.639 1.007 -1.253
H -1.257 4.254 -0.743
H 0.115 3.522 0.091
H -1.511 2.875 0.363

Rotational constants (GHz): 0.304, 0.258, 0.193

## C#CCN(CC)[C@@H]1[C@@](F)(CC)C[C@H](S)N[C@@]1(NC)P(C)C, C15H29FN3PS

50
C15H29FN3PS
C -1.501 2.278 3.906
C -1.036 2.137 2.802
C -0.453 1.972 1.463
N -1.071 0.889 0.704
C -2.144 1.311 -0.175
C -3.312 1.931 0.575
C -0.266 -0.235 0.272
C 0.173 -1.094 1.471
F 1.000 -0.317 2.314
C -0.995 -1.521 2.348
C -2.116 -2.254 1.624
C 1.021 -2.264 1.013
C 2.271 -1.805 0.231
S 3.737 -2.099 1.257
N 2.242 -0.406 -0.177
C 0.952 0.015 -0.726
N 1.061 1.440 -0.956
C 2.075 1.913 -1.888
P 0.598 -1.139 -2.216
C -0.546 -0.074 -3.181
C 2.131 -1.032 -3.235
H -1.907 2.397 4.879
H 0.611 1.794 1.564
H -0.552 2.917 0.918
H -2.497 0.428 -0.710
H -1.804 2.030 -0.942
H -3.018 2.840 1.098
H -3.701 1.233 1.314
H -4.106 2.187 -0.126
H -0.966 -0.887 -0.258
H -0.580 -2.153 3.136
H -1.387 -0.624 2.822
H -2.644 -1.592 0.938
H -2.844 -2.622 2.345
H -1.752 -3.112 1.058
H 1.299 -2.849 1.891
H 0.416 -2.902 0.368
H 2.370 -2.421 -0.661
H 4.628 -1.747 0.321
H 2.432 0.168 0.638
H 0.156 1.819 -1.194
H 2.171 2.991 -1.770
H 3.028 1.454 -1.640
H 1.857 1.703 -2.939
H -0.715 -0.552 -4.145
H -1.509 0.000 -2.679
H -0.155 0.929 -3.352
H 2.134 -0.181 -3.913
H 2.989 -0.950 -2.568
H 2.228 -1.947 -3.818

Rotational constants (GHz): 0.326, 0.239, 0.189

## CC(C)c1c[nH]c2cc(N(C)C)ccc12, C13H18N2

33
C13H18N2
C 3.500 -0.547 -1.463
C 3.348 0.512 -0.371
C 3.280 1.912 -0.981
C 2.166 0.233 0.508
C 2.210 -0.021 1.851
N 0.933 -0.231 2.335
C 0.040 -0.119 1.301
C -1.351 -0.267 1.318
C -2.039 -0.100 0.124
N -3.447 -0.181 0.048
C -4.137 -0.356 1.306
C -3.956 -1.104 -0.955
C -1.316 0.212 -1.056
C 0.055 0.340 -1.059
C 0.774 0.173 0.137
H 4.378 -0.343 -2.077
H 2.628 -0.557 -2.117
H 3.602 -1.541 -1.030
H 4.236 0.467 0.266
H 3.202 2.672 -0.204
H 4.170 2.115 -1.576
H 2.411 2.011 -1.631
H 3.062 -0.070 2.508
H 0.701 -0.447 3.284
H -1.860 -0.512 2.238
H -3.858 0.435 1.999
H -3.928 -1.328 1.778
H -5.208 -0.294 1.125
H -3.802 -2.151 -0.659
H -3.467 -0.946 -1.910
H -5.024 -0.935 -1.085
H -1.863 0.383 -1.971
H 0.561 0.584 -1.983

Rotational constants (GHz): 1.340, 0.333, 0.288

## c1ccc2cc(S[C@@H]3[C@@H]4CCCC[C@H]4[C@@H]4CCC[C@@H]43)ccc2c1, C22H26S

49
C22H26S
C -5.907 1.689 1.909
C -5.883 0.344 1.477
C -4.689 -0.305 1.300
C -3.462 0.359 1.549
C -2.215 -0.286 1.364
C -1.034 0.370 1.616
S 0.493 -0.509 1.467
C 1.426 0.596 0.345
C 1.124 0.353 -1.138
C -0.306 0.178 -1.614
C -0.303 -0.104 -3.118
C 0.567 -1.311 -3.468
C 1.998 -1.145 -2.957
C 1.988 -0.859 -1.466
C 3.328 -0.530 -0.811
C 4.081 -1.739 -0.242
C 3.599 -1.834 1.207
C 3.538 -0.368 1.640
C 2.965 0.367 0.419
C -1.063 1.714 2.072
C -2.255 2.366 2.234
C -3.486 1.710 1.979
C -4.733 2.357 2.153
H -6.854 2.190 2.046
H -6.814 -0.173 1.288
H -4.666 -1.335 0.969
H -2.196 -1.309 1.010
H 1.174 1.609 0.654
H 1.558 1.212 -1.673
H -0.912 1.058 -1.388
H -0.757 -0.667 -1.087
H 0.078 0.776 -3.646
H -1.323 -0.265 -3.470
H 0.568 -1.470 -4.548
H 0.130 -2.207 -3.017
H 2.590 -2.036 -3.179
H 2.476 -0.306 -3.474
H 1.545 -1.721 -0.948
H 3.943 0.021 -1.526
H 5.157 -1.556 -0.253
H 3.895 -2.646 -0.819
H 2.601 -2.277 1.243
H 4.250 -2.438 1.837
H 4.553 -0.010 1.823
H 2.957 -0.206 2.546
H 3.423 1.352 0.324
H -0.134 2.214 2.307
H -2.271 3.391 2.582
H -4.746 3.387 2.484

Rotational constants (GHz): 0.486, 0.138, 0.119